Bonds broken and formed (calculated, gas phase, 298.15 K, bond dissociation enthalpies in kcal/mol, ±0.7 kcal/mol)

COC(=O)CNC(=O)c1cccc(N)c1 + S -> CS + Nc1cccc(C(=O)NCC(=O)O)c1: ΔH -5.0 kcal/mol
  broken: C-O in COC(=O)CNC(=O)c1cccc(N)c1 89.9, S-H in S 90.9
  formed: C-S in CS 74.4, O-H in Nc1cccc(C(=O)NCC(=O)O)c1 111.4

COC(=O)CNC(=O)c1cccc(OC(C)=O)c1 + C -> CC(C)=O + COC(=O)CNC(=O)c1cccc(O)c1: ΔH 8.5 kcal/mol
  broken: C-O in COC(=O)CNC(=O)c1cccc(OC(C)=O)c1 76.7, C-H in C 104.7
  formed: C-C in CC(C)=O 84.2, O-H in COC(=O)CNC(=O)c1cccc(O)c1 88.7

COC(=O)CNC(=O)c1cccc(S(C)(=O)=O)c1 + OO -> CS(=O)(=O)c1cccc(O)c1 + COC(=O)CNC(=O)O: ΔH -69.4 kcal/mol
  broken: C-C in COC(=O)CNC(=O)c1cccc(S(C)(=O)=O)c1 101.9, O-O in OO 50.1
  formed: C-O in CS(=O)(=O)c1cccc(O)c1 112.0, C-O in COC(=O)CNC(=O)O 109.4